## Conformers (calculated, isolated molecules, atoms numbered as in the SMILES, hydrogens last, ±0.1 kcal/mol)

### NC(=O)CC(=O)SC[C@@H]1CO1

conformer  shape                                                                                                                      ΔE (kcal/mol)
1          H12-N1-C2-O3 -171°; N1-C2-C4-C5 -41°; C2-C4-C5-O6 52°; C4-C5-S7-C8 -178°; C5-S7-C8-C9 88°; hydrogen bond N1-H···O6 2.07 Å  0.00
2          H12-N1-C2-O3 170°; N1-C2-C4-C5 44°; C2-C4-C5-O6 -52°; C4-C5-S7-C8 180°; C5-S7-C8-C9 88°; hydrogen bond N1-H···O6 2.08 Å    0.02
3          H12-N1-C2-O3 -169°; N1-C2-C4-C5 -42°; C2-C4-C5-O6 50°; C4-C5-S7-C8 -178°; C5-S7-C8-C9 79°; hydrogen bond N1-H···O6 2.06 Å  0.17
4          H12-N1-C2-O3 170°; N1-C2-C4-C5 42°; C2-C4-C5-O6 -51°; C4-C5-S7-C8 179°; C5-S7-C8-C9 -80°; hydrogen bond N1-H···O6 2.06 Å   0.21

### O=C(CS)Nc1cccc(Cc2ccccc2)c1

conformer  shape                                                                                       ΔE (kcal/mol)
1          O1-C2-C3-S4 -164°; C2-C3-S4-H21 70°; O1-C2-N5-C6 0°; C2-N5-C6-C7 1°; C9-C10-C11-C12 -138°   0.00
2          O1-C2-C3-S4 -165°; C2-C3-S4-H21 71°; O1-C2-N5-C6 0°; C2-N5-C6-C7 -2°; C9-C10-C11-C12 -129°  0.04
3          O1-C2-C3-S4 -165°; C2-C3-S4-H21 72°; O1-C2-N5-C6 0°; C2-N5-C6-C7 -3°; C9-C10-C11-C12 -126°  0.05
4          O1-C2-C3-S4 -163°; C2-C3-S4-H21 69°; O1-C2-N5-C6 0°; C2-N5-C6-C7 -176°; C9-C10-C11-C12 55°  0.14

### OB(O)[C@@H](O)[C@@H](O)CC1CC1

conformer  shape                                                                                                                                                        ΔE (kcal/mol)
1          H12-O1-B2-O3 179°; O1-B2-O3-H13 1°; O1-B2-C4-O5 1°; B2-C4-O5-H15 173°; B2-C4-C6-O7 -178°; hydrogen bond O1-H···O5 2.13 Å; hydrogen bond O5-H···O7 2.25 Å     0.00
2          H12-O1-B2-O3 -180°; O1-B2-O3-H13 178°; O1-B2-C4-O5 11°; B2-C4-O5-H15 -174°; B2-C4-C6-O7 170°; hydrogen bond O1-H···O5 2.14 Å                                 4.07
3          H12-O1-B2-O3 180°; O1-B2-O3-H13 179°; O1-B2-C4-O5 -4°; B2-C4-O5-H15 165°; B2-C4-C6-O7 -175°; hydrogen bond O1-H···O5 2.13 Å; hydrogen bond O5-H···O7 2.27 Å  4.54

### C=C[C@@H](N/C=C\SC)c1ccc(C(F)(F)F)cc1

conformer  shape                                                                                        ΔE (kcal/mol)
1          C1-C2-C3-N4 -10°; C2-C3-N4-C5 -178°; C3-N4-C5-C6 148°; C5-C6-S7-C8 -126°; C2-C3-C9-C10 106°  0.00
2          C1-C2-C3-N4 -10°; C2-C3-N4-C5 -180°; C3-N4-C5-C6 152°; C5-C6-S7-C8 78°; C2-C3-C9-C10 -67°    0.02
3          C1-C2-C3-N4 116°; C2-C3-N4-C5 -68°; C3-N4-C5-C6 152°; C5-C6-S7-C8 79°; C2-C3-C9-C10 -154°    0.37
4          C1-C2-C3-N4 -126°; C2-C3-N4-C5 49°; C3-N4-C5-C6 155°; C5-C6-S7-C8 84°; C2-C3-C9-C10 78°      0.41
5          C1-C2-C3-N4 -1°; C2-C3-N4-C5 74°; C3-N4-C5-C6 -149°; C5-C6-S7-C8 126°; C2-C3-C9-C10 -19°     0.43